**Computed bond lengths and angles (gas phase, atoms numbered as in the SMILES, hydrogens last)**

**NC[C@@H]1Nc2c(C(=O)O)[nH]c(C(F)F)c2C[C@@H]1[N+](=O)[O-]**

| bond | length (Å) |
| --- | --- |
| N1-C2 | 1.458 |
| C2-C3 | 1.524 |
| C3-N4 | 1.449 |
| N4-C5 | 1.374 |
| C5:C6 | 1.387 |
| C6-C7 | 1.434 |
| C7=O8 | 1.214 |
| C7-O9 | 1.354 |
| C6:N10 | 1.380 |
| N10:C11 | 1.356 |
| C11-C12 | 1.487 |
| C12-F13 | 1.359 |
| C12-F14 | 1.360 |
| C11:C15 | 1.381 |
| C15-C16 | 1.496 |
| C16-C17 | 1.526 |
| C17-N18 | 1.506 |
| N18=O19 | 1.217 |
| N18-O20 | 1.226 |
| C17-C3 | 1.537 |
| C15:C5 | 1.410 |

| angle | value (degrees) |
| --- | --- |
| N1-C2-C3 | 110.6 |
| C2-C3-N4 | 109.4 |
| C2-C3-C17 | 114.3 |
| N4-C3-C17 | 109.5 |
| C3-N4-C5 | 115.3 |
| N4-C5-C6 | 129.2 |
| N4-C5-C15 | 122.7 |
| C6-C5-C15 | 108.1 |
| C5-C6-C7 | 127.1 |
| C5-C6-N10 | 107.2 |
| C7-C6-N10 | 125.6 |
| C6-C7-O8 | 124.1 |
| C6-C7-O9 | 113.2 |
| O8-C7-O9 | 122.7 |

**NC[C@@H]1Nc2c(C(=O)O)[nH]c(C(F)F)c2C[C@H]1[N+](=O)[O-]**

| bond | length (Å) |
| --- | --- |
| N1-C2 | 1.462 |
| C2-C3 | 1.520 |
| C3-N4 | 1.448 |
| N4-C5 | 1.376 |
| C5:C6 | 1.390 |
| C6-C7 | 1.440 |
| C7=O8 | 1.210 |
| C7-O9 | 1.355 |
| C6:N10 | 1.377 |
| N10:C11 | 1.351 |
| C11-C12 | 1.488 |
| C12-F13 | 1.360 |
| C12-F14 | 1.358 |
| C11:C15 | 1.383 |
| C15-C16 | 1.497 |
| C16-C17 | 1.528 |
| C17-N18 | 1.497 |
| N18=O19 | 1.221 |
| N18-O20 | 1.223 |
| C17-C3 | 1.533 |
| C15:C5 | 1.415 |

| angle | value (degrees) |
| --- | --- |
| N1-C2-C3 | 108.7 |
| C2-C3-N4 | 108.4 |
| C2-C3-C17 | 112.7 |
| N4-C3-C17 | 107.1 |
| C3-N4-C5 | 115.6 |
| N4-C5-C6 | 130.4 |
| N4-C5-C15 | 122.0 |
| C6-C5-C15 | 107.5 |
| C5-C6-C7 | 132.7 |
| C5-C6-N10 | 107.3 |
| C7-C6-N10 | 120.0 |
| C6-C7-O8 | 125.0 |
| C6-C7-O9 | 112.1 |
| O8-C7-O9 | 122.9 |

**O=C(O)c1ccc(-c2ccccc2)cc1**

| bond | length (Å) |
| --- | --- |
| O1=C2 | 1.206 |
| C2-O3 | 1.350 |
| C2-C4 | 1.481 |
| C4:C5 | 1.394 |
| C5:C6 | 1.387 |
| C6:C7 | 1.398 |
| C7-C8 | 1.478 |
| C8:C9 | 1.397 |
| C9:C10 | 1.389 |
| C10:C11 | 1.391 |
| C11:C12 | 1.391 |
| C12:C13 | 1.389 |
| C7:C14 | 1.399 |
| C14:C15 | 1.386 |
| C15:C4 | 1.394 |
| C13:C8 | 1.397 |

| angle | value (degrees) |
| --- | --- |
| O1-C2-O3 | 122.2 |
| O1-C2-C4 | 124.9 |
| O3-C2-C4 | 112.9 |
| C2-C4-C5 | 122.0 |
| C2-C4-C15 | 118.2 |
| C5-C4-C15 | 119.8 |
| C4-C5-C6 | 119.9 |
| C5-C6-C7 | 120.9 |
| C6-C7-C8 | 120.6 |
| C6-C7-C14 | 118.6 |
| C8-C7-C14 | 120.7 |
| C7-C8-C9 | 120.7 |
| C7-C8-C13 | 120.7 |
| C9-C8-C13 | 118.7 |